# Bonds broken and formed, calculated (isolated molecules, 298.15 K, bond dissociation enthalpies in kcal/mol, machine-learned potential, ±0.5 kcal/mol)

CC(C)(C)C1C=CCCC1F + hydrogen ([H][H]) → hydrogen fluoride (F) + CC(C)(C)C1C=CCCC1: ΔH -16.9 kcal/mol
  broken: F-C in CC(C)(C)C1C=CCCC1F 113.7, H-H in hydrogen ([H][H]) 104.1
  formed: F-H in hydrogen fluoride (F) 136.3, C-H in CC(C)(C)C1C=CCCC1 98.4